Electron affinities of radicals (computed, isolated molecules, 298.15 K, ±0.019 eV):

radical	anion	electron affinity (eV)
[NH]CCC(=O)CCc1ccccc1	[NH-]CCC(=O)CCc1ccccc1	1.241
NC[CH]C(=O)CCc1ccccc1	NC[CH-]C(=O)CCc1ccccc1	2.050
NCCC(=O)[CH]Cc1ccccc1	NCCC(=O)[CH-]Cc1ccccc1	2.146
[NH]CCC(=O)CN	[NH-]CCC(=O)CN	1.285
NC[CH]C(=O)CN	NC[CH-]C(=O)CN	2.037
N[CH]C(=O)CCN	N[CH-]C(=O)CCN	1.321
[NH]CC(=O)CCN	[NH-]CC(=O)CCN	1.418